Heats of reaction (computed, isolated molecules, 298.15 K, ±0.6 kcal/mol)

reaction	type	reaction enthalpy (kcal/mol)
O=[N+]([O-])c1cocc1O + O[N+](=O)[O-] (nitric acid) = O=[N+]([O-])c1occ(O)c1[N+](=O)[O-] + O (water)	nitration of the aromatic ring with nitric acid	-14.9
O=[N+]([O-])c1cocc1O + ClCl (chlorine) = O=[N+]([O-])c1c(O)coc1Cl + Cl (hydrogen chloride)	chlorination of the aromatic ring	-24.2
O=[N+]([O-])c1cocc1O + 3 [H][H] (hydrogen) = Nc1cocc1O + 2 O (water)	reduction of the nitro group with hydrogen	-106.0
O=[N+]([O-])c1cocc1O + ClCl (chlorine) = O=[N+]([O-])c1coc(Cl)c1O + Cl (hydrogen chloride)	chlorination of the aromatic ring	-24.7
O=[N+]([O-])c1cocc1O + O[N+](=O)[O-] (nitric acid) = O=[N+]([O-])c1coc([N+](=O)[O-])c1O + O (water)	nitration of the aromatic ring with nitric acid	-22.4
CN(C)C=CCC1CC1 + C (methane) = CC1CC1 (methylcyclopropane) + CC=CN(C)C	exchange of groups with methane	3.1
CN(C)C=CCC1CC1 + O (water) = CN(C)CC(O)CC1CC1	addition of water to the C=C bond	-8.3
CN(C)C=CCC1CC1 + [H][H] (hydrogen) = CC(C)CC=CN(C)C	opening of the three-membered ring with hydrogen	-38.0
CN(C)C=CCC1CC1 + Br (hydrogen bromide) = CN(C)CC(Br)CC1CC1	addition of hydrogen bromide to the C=C bond	-13.8
CN(C)C=CCC1CC1 + ClCl (chlorine) = CN(C)C=CCC1CC1Cl + Cl (hydrogen chloride)	chlorination of a saturated carbon	-28.9
CN(C)C=CCC1CC1 + C (methane) = C=CN(C)C + CCC1CC1 (ethylcyclopropane)	exchange of groups with methane	3.7
CN(C)C=CCC1CC1 + Cl (hydrogen chloride) = CN(C)CC(Cl)CC1CC1	addition of hydrogen chloride to the C=C bond	-11.9
CN(C)C=CCC1CC1 + [H][H] (hydrogen) = CCCCC=CN(C)C	opening of the three-membered ring with hydrogen	-36.0
FC(F)(F)OC(Br)CBr = FC(F)(F)OC=CBr + Br (hydrogen bromide)	loss of hydrogen bromide	17.8
FC(F)(F)OC(Br)CBr + C (methane) = CCBr (bromoethane) + FC(F)(F)OCBr	exchange of groups with methane	5.1
FC(F)(F)OC(Br)CBr + C (methane) = CBr (bromomethane) + CC(Br)OC(F)(F)F	exchange of groups with methane	1.3
FC(F)(F)OC(Br)CBr + Cl (hydrogen chloride) = FC(F)(F)OC(Br)CCl + Br (hydrogen bromide)	exchange of bromine for chlorine	2.3
FC(F)(F)OC(Br)CBr + Cl (hydrogen chloride) = FC(F)(F)OC(Cl)CBr + Br (hydrogen bromide)	exchange of bromine for chlorine	1.3
FC(F)(F)OC(Br)CBr + N (ammonia) = NC(CBr)OC(F)(F)F + Br (hydrogen bromide)	exchange of bromine for amino	-5.2
FC(F)(F)OC(Br)CBr + ClCl (chlorine) = FC(F)(F)OC(Cl)(Br)CBr + Cl (hydrogen chloride)	chlorination of a saturated carbon	-21.1
FC(F)(F)OC(Br)CBr + ClCl (chlorine) = FC(F)(F)OC(Br)C(Cl)Br + Cl (hydrogen chloride)	chlorination of a saturated carbon	-22.3